A relaxed molecule: calculated positions (Å); atoms in the order of the SMILES, hydrogens last

atom	x (Å)	y (Å)	z (Å)
C1	1.439	0.734	2.810
C2	0.510	1.496	2.241
C3	0.042	1.375	0.831
O4	0.839	0.402	0.157
C5	0.869	0.503	-1.188
O6	0.451	1.446	-1.806
C7	1.432	-0.741	-1.812
S8	0.163	-2.030	-1.854
C9	-1.058	-1.217	-2.899
S10	-1.716	0.942	0.727
C11	-1.692	-0.630	1.608
H12	1.714	0.885	3.844
H13	1.946	-0.044	2.258
H14	0.003	2.268	2.807
H15	0.113	2.329	0.308
H16	2.246	-1.142	-1.211
H17	1.775	-0.513	-2.818
H18	-1.461	-0.331	-2.415
H19	-0.625	-0.954	-3.861
H20	-1.856	-1.941	-3.051
H21	-1.074	-1.348	1.074
H22	-1.338	-0.503	2.627
H23	-2.721	-0.981	1.623

Bonds of each atom but hydrogen, with their lengths:
C1: C2 1.329, H12 1.081, H13 1.080
C2: C1 1.329, C3 1.491, H14 1.083
C3: C2 1.491, O4 1.427, S10 1.814, H15 1.090
O4: C3 1.427, C5 1.349
C5: O4 1.349, O6 1.202, C7 1.501
O6: C5 1.202
C7: C5 1.501, S8 1.809, H16 1.088, H17 1.087
S8: C7 1.809, C9 1.801
C9: S8 1.801, H18 1.087, H19 1.087, H20 1.088
S10: C3 1.814, C11 1.802
C11: S10 1.802, H21 1.087, H22 1.086, H23 1.087

Double bonds: C1=C2, C5=O6

SMILES: C=C[C@@H](OC(=O)CSC)SC